## Computed enthalpies of isomers (isolated molecules, 298.15 K)

### C6H12OSi (±0.8 kJ/mol)

isomer,ΔH relative to the lowest isomer listed (kJ/mol)
C=C(C)/C=C\[C@H](O)[SiH3],15.5
C=C(C)/C=C/[C@H](O)[SiH3],0.0

### C6H12N2OS (±1.9 kJ/mol)

isomer,ΔH relative to the lowest isomer listed (kJ/mol)
NN[C@H]1C[C@]2(O)SCC[C@H]12,189.3
N[C@H]1CCS[C@H](/C=N/O)C1,178.5
C1NC[C@H]2COCS[C@@H]2N1,112.3
C1NC[C@H]2SCOC[C@@H]2N1,106.7
CC(=O)N[C@H]1CNCSC1,0.0

### C13H14N6O (±1.3 kJ/mol)

isomer,ΔH relative to the lowest isomer listed (kJ/mol)
O[C@H](c1ccc2[nH]nnc2c1)[C@H]1CCc2[nH]nnc2C1,1.5
O[C@H](c1ccc2[nH]nnc2c1)[C@@H]1CCc2[nH]nnc2C1,0.0

### C15H27N3O2Si (±1.3 kJ/mol)

isomer,ΔH relative to the lowest isomer listed (kJ/mol)
CO[C@@]1([Si](C)(C)C)CC[C@H](O[C@H]2CCc3[nH]nnc32)CC1,6.3
CO[C@@]1([Si](C)(C)C)CC[C@@H](O[C@H]2CCc3[nH]nnc32)CC1,0.0

### C7H4N4O2 (±2 kJ/mol)

isomer,ΔH relative to the lowest isomer listed (kJ/mol)
O=[N+]([O-])c1cccc2nncnc12,326.1
O=[N+]([O-])c1ccc2ccnnc2n1,317.2
O=C(O)c1cnnc2cncnc12,1.9
O=C(O)c1cnc2ncnnc2c1,0.0

### C10H10Cl2O (±1 kJ/mol)

isomer,ΔH relative to the lowest isomer listed (kJ/mol)
O/C(=C/c1ccc(Cl)cc1)CCCl,7.2
O/C(=C\c1ccc(Cl)cc1)CCCl,0.0

### C14H16N2 (±3 kJ/mol)

isomer,ΔH relative to the lowest isomer listed (kJ/mol)
C=C[C@H](N)C[C@H](C=C)c1ccc(C#N)cc1,155.9
C=C[C@H](C#N)C[C@H](C=C)c1ccc(N)cc1,142.1
Nc1ccc(C[C@H](N)c2ccccc2)cc1,0.0

### C9H17FN5O2PS (±1.2 kJ/mol)

isomer,ΔH relative to the lowest isomer listed (kJ/mol)
CCO[C@H](N(C)C)[P@@](c1nnsn1)[C@H](F)NC(C)=O,9.9
CCO[C@H](N(C)C)[P@@](c1nnsn1)[C@@H](F)NC(C)=O,6.3
CCO[C@H](N(C)C)[P@](c1nnsn1)[C@@H](F)NC(C)=O,2.1
CCO[C@H](N(C)C)[P@](c1nnsn1)[C@H](F)NC(C)=O,0.0